Conformers of N#Cc1nnnn1[C@H](C#N)/C(Br)=C(\F)S(N)(=O)=O (calculated, isolated molecules, atoms numbered as in the SMILES, hydrogens last, ±0.1 kcal/mol):

conformer: shape, relative energy (kcal/mol)
1: N6-N7-C8-C9 -8°; N7-C8-C11-Br12 60°; C11-C13-S15-N16 -123°; C13-S15-N16-H20 -74°, 0.00
2: N6-N7-C8-C9 -95°; N7-C8-C11-Br12 -69°; C11-C13-S15-N16 131°; C13-S15-N16-H20 73°, 0.83
3: N6-N7-C8-C9 -1°; N7-C8-C11-Br12 59°; C11-C13-S15-N16 -65°; C13-S15-N16-H20 119°, 2.23
4: N6-N7-C8-C9 -146°; N7-C8-C11-Br12 62°; C11-C13-S15-N16 64°; C13-S15-N16-H20 110°, 3.08
5: N6-N7-C8-C9 109°; N7-C8-C11-Br12 88°; C11-C13-S15-N16 -65°; C13-S15-N16-H20 69°, 3.70